**Calculated bond lengths and angles of C[C@@H](C=O)CC(N)=O (gas phase, atoms numbered as in the SMILES, hydrogens last)**

| bond | length (Å) |
| --- | --- |
| C1-C2 | 1.530 |
| C2-C3 | 1.505 |
| C3=O4 | 1.210 |
| C2-C5 | 1.531 |
| C5-C6 | 1.518 |
| C6-N7 | 1.355 |
| C6=O8 | 1.218 |

| angle | value (degrees) |
| --- | --- |
| C1-C2-C3 | 109.5 |
| C1-C2-C5 | 113.6 |
| C3-C2-C5 | 113.4 |
| C2-C3-O4 | 125.6 |
| C2-C5-C6 | 113.1 |
| C5-C6-N7 | 115.3 |
| C5-C6-O8 | 121.8 |
| N7-C6-O8 | 122.9 |